**Effects of one substituent (calculated, isolated molecules, 298.15 K, ±2 kJ/mol)**

Bond dissociation enthalpy

substituent     molecule                             product                                      bond dissociation enthalpy (kJ/mol)
vinyl           C=CC(NC(=O)c1ccccc1)C(N)=O           C=C[C](NC(=O)c1ccccc1)C(N)=O + [H]           335.6
carboxy         NC(=O)C(NC(=O)c1ccccc1)C(=O)O        NC(=O)[C](NC(=O)c1ccccc1)C(=O)O + [H]        341.3
carbamoyl       NC(=O)C(NC(=O)c1ccccc1)C(N)=O        NC(=O)[C](NC(=O)c1ccccc1)C(N)=O + [H]        346.1
H               NC(=O)CNC(=O)c1ccccc1                NC(=O)[CH]NC(=O)c1ccccc1 + [H]               353.1
methyl          CC(NC(=O)c1ccccc1)C(N)=O             C[C](NC(=O)c1ccccc1)C(N)=O + [H]             359.5
cyclopropyl     NC(=O)C(NC(=O)c1ccccc1)C1CC1         NC(=O)[C](NC(=O)c1ccccc1)C1CC1 + [H]         360.0
hydroxymethyl   NC(=O)C(CO)NC(=O)c1ccccc1            NC(=O)[C](CO)NC(=O)c1ccccc1 + [H]            369.2
isopropyl       CC(C)C(NC(=O)c1ccccc1)C(N)=O         CC(C)[C](NC(=O)c1ccccc1)C(N)=O + [H]         372.9
bromo           NC(=O)C(Br)NC(=O)c1ccccc1            NC(=O)[C](Br)NC(=O)c1ccccc1 + [H]            377.3
nitro           NC(=O)C(NC(=O)c1ccccc1)[N+](=O)[O-]  NC(=O)[C](NC(=O)c1ccccc1)[N+](=O)[O-] + [H]  380.4
ethyl           CCC(NC(=O)c1ccccc1)C(N)=O            CC[C](NC(=O)c1ccccc1)C(N)=O + [H]            381.6
methylsulfonyl  CS(=O)(=O)C(NC(=O)c1ccccc1)C(N)=O    CS(=O)(=O)[C](NC(=O)c1ccccc1)C(N)=O + [H]    382.0

substituent      molecule           product                     bond dissociation enthalpy (kJ/mol)
acetamido        CC(=O)NCC(O)CC=O   CC(=O)NCC(O)[CH]C=O + [H]   383.5
carbamoyl        NC(=O)CC(O)CC=O    NC(=O)CC(O)[CH]C=O + [H]    385.3
amino            NCC(O)CC=O         NCC(O)[CH]C=O + [H]         387.6
tert-butyl       CC(C)(C)CC(O)CC=O  CC(C)(C)CC(O)[CH]C=O + [H]  387.7
acetoxy          CC(=O)OCC(O)CC=O   CC(=O)OCC(O)[CH]C=O + [H]   387.8
vinyl            C=CCC(O)CC=O       C=CCC(O)[CH]C=O + [H]       388.2
isopropyl        CC(C)CC(O)CC=O     CC(C)CC(O)[CH]C=O + [H]     388.3
methylthio       CSCC(O)CC=O        CSCC(O)[CH]C=O + [H]        388.4
ethynyl          C#CCC(O)CC=O       C#CCC(O)[CH]C=O + [H]       389.3
methyl           CCC(O)CC=O         CCC(O)[CH]C=O + [H]         390.5
bromo            O=CCC(O)CBr        O=C[CH]C(O)CBr + [H]        390.7
trifluoromethyl  O=CCC(O)CC(F)(F)F  O=C[CH]C(O)CC(F)(F)F + [H]  391.4

Hydrolysis of the C(=O)-O bond with O

substituent     molecule              product                   reaction enthalpy (kJ/mol)
chloro          CSCC(=O)OCCl          CSCC(=O)O + OCCl          4.1
bromo           CSCC(=O)OCBr          CSCC(=O)O + OCBr          5.0
carboxy         CSCC(=O)OCC(=O)O      CSCC(=O)O + O=C(O)CO      6.5
methylsulfonyl  CSCC(=O)OCS(C)(=O)=O  CS(=O)(=O)CO + CSCC(=O)O  6.6
methoxy         COCOC(=O)CSC          COCO + CSCC(=O)O          8.4
acetamido       CSCC(=O)OCNC(C)=O     CC(=O)NCO + CSCC(=O)O     12.0
cyclopropyl     CSCC(=O)OCC1CC1       CSCC(=O)O + OCC1CC1       18.8
dimethylamino   CSCC(=O)OCN(C)C       CN(C)CO + CSCC(=O)O       19.9
vinyl           C=CCOC(=O)CSC         C=CCO + CSCC(=O)O         20.0
benzyl          CSCC(=O)OCCc1ccccc1   CSCC(=O)O + OCCc1ccccc1   21.7
methyl          CCOC(=O)CSC           CCO + CSCC(=O)O           21.8
ethyl           CCCOC(=O)CSC          CCCO + CSCC(=O)O          23.5